**Reaction energies (computed, gas phase, 298.15 K, ±0.6 kcal/mol)**

| reaction | type | reaction enthalpy (kcal/mol) | Gibbs energy of reaction (kcal/mol) |
| --- | --- | --- | --- |
| COC(=O)C(=O)Cl + ClCl = O=C(Cl)C(=O)OCCl + Cl | chlorination of a saturated carbon | -27.2 | -26.2 |
| COC(=O)C(=O)Cl + C = CC(=O)Cl + COC=O | exchange of groups with methane | -5.4 | -7.2 |
| COC(=O)C(=O)Cl + C = COC(C)=O + O=CCl | exchange of groups with methane | -4.0 | -6.2 |
| COC(=O)C(=O)Cl + O = CO + O=C(O)C(=O)Cl | hydrolysis of the C(=O)-O bond | 4.6 | 4.0 |
| COC(=O)C(=O)Cl + O = COC(=O)C(=O)O + Cl | hydrolysis of the acyl chloride | -12.9 | -11.5 |
| COCC(=O)C=O + OO = COCC(=O)C(=O)O + O | oxidation of the C(=O)-H group with hydrogen peroxide | -88.0 | -86.3 |
| COCC(=O)C=O + O = COCC(=O)C(O)O | hydration of the carbonyl group | -10.9 | 0.3 |
| COCC(=O)C=O + NO = COCC(C=O)=NO + O | oxime formation | -15.2 | -13.4 |
| COCC(=O)C=O + C#N = COCC(=O)C(O)C#N | addition of hydrogen cyanide to the carbonyl group | -18.6 | -7.4 |
| COCC(=O)C=O + O = COCC(O)(O)C=O | hydration of the carbonyl group | -10.9 | 0.7 |
| COCC(=O)C=O + [H][H] = COCC(=O)CO | hydrogenation of the C=O bond | -25.5 | -16.8 |
| COCC(=O)C=O + CN = CN=CC(=O)COC + O | imine formation with methylamine | -9.7 | -8.2 |
| COCC(=O)C=O + CO = COCC(=O)C(O)OC | addition of methanol to the carbonyl group | -16.2 | -3.5 |
| CP(C)C(=O)C(=O)F + C = CC(=O)P(C)C + O=CF | exchange of groups with methane | 2.7 | 0.7 |
| CP(C)C(=O)C(=O)F + [H][H] = CP(C)C(O)C(=O)F | hydrogenation of the C=O bond | -23.3 | -14.2 |
| CP(C)C(=O)C(=O)F + O = CP(C)C(O)(O)C(=O)F | hydration of the carbonyl group | -7.5 | 4.3 |
| CP(C)C(=O)C(=O)F + CN = CN=C(C(=O)F)P(C)C + O | imine formation with methylamine | -4.7 | -3.5 |
| CP(C)C(=O)C(=O)F + NO = CP(C)C(=NO)C(=O)F + O | oxime formation | -14.3 | -12.2 |
| CP(C)C(=O)C(=O)F + C#N = CP(C)C(O)(C#N)C(=O)F | addition of hydrogen cyanide to the carbonyl group | -14.5 | -2.8 |
| CP(C)C(=O)C(=O)F + C = CC(=O)F + CP(C)C=O | exchange of groups with methane | -1.1 | -3.6 |
| CP(C)C(=O)C(=O)F + CO = COC(O)(C(=O)F)P(C)C | addition of methanol to the carbonyl group | -11.3 | 2.0 |